# Computed effects of one substituent (gas phase, 298.15 K, from a machine-learned potential, ±3 kJ/mol)

## Bond dissociation enthalpy

substituent: molecule; product; bond dissociation enthalpy (kJ/mol)
H: CC(=O)OC(C)CN(C)C; CC([O])=O + C[CH]CN(C)C; 376.8
4-methylphenyl: Cc1ccc(CC(=O)OC(C)CN(C)C)cc1; Cc1ccc(CC([O])=O)cc1 + C[CH]CN(C)C; 379.6
dihydroxyboryl: CC(CN(C)C)OC(=O)CB(O)O; C[CH]CN(C)C + [O]C(=O)CB(O)O; 386.4
formyl: CC(CN(C)C)OC(=O)CC=O; C[CH]CN(C)C + [O]C(=O)CC=O; 388.8
methylsulfonyl: CC(CN(C)C)OC(=O)CS(C)(=O)=O; C[CH]CN(C)C + CS(=O)(=O)CC([O])=O; 397.2

amino: Nc1ccc(Br)nc1; Nc1c[c]c(Br)nc1 + [H]; 476.7
methylthio: CSc1ccc(Br)nc1; CSc1c[c]c(Br)nc1 + [H]; 477.7
mercapto: Sc1ccc(Br)nc1; Sc1c[c]c(Br)nc1 + [H]; 478.2
chloro: Clc1ccc(Br)nc1; Clc1c[c]c(Br)nc1 + [H]; 478.2
methylsulfonyl: CS(=O)(=O)c1ccc(Br)nc1; CS(=O)(=O)c1c[c]c(Br)nc1 + [H]; 480.4

## Deprotonation enthalpy

substituent: molecule; product; deprotonation enthalpy (kJ/mol)
trifluoromethyl: O=C(NCC(F)(F)F)c1cccc(C(F)(F)F)c1; O=C([N-]CC(F)(F)F)c1cccc(C(F)(F)F)c1; 1401.0
acetamido: CC(=O)NCNC(=O)c1cccc(C(F)(F)F)c1; CC(=O)NC[N-]C(=O)c1cccc(C(F)(F)F)c1; 1416.8
amino: NCNC(=O)c1cccc(C(F)(F)F)c1; NC[N-]C(=O)c1cccc(C(F)(F)F)c1; 1437.4
aminomethyl: NCCNC(=O)c1cccc(C(F)(F)F)c1; NCC[N-]C(=O)c1cccc(C(F)(F)F)c1; 1440.9
cyclopropyl: O=C(NCC1CC1)c1cccc(C(F)(F)F)c1; O=C([N-]CC1CC1)c1cccc(C(F)(F)F)c1; 1442.5